## Calculated proton affinities (isolated molecules, 298.15 K, from a machine-learned potential, ±0.03 eV)

### CS(=O)(=O)c1c(F)cccc1CO

ion formed,atom,proton affinity (eV)
CS(=O)(=[OH+])c1c(F)cccc1CO,O,8.959

### CS(=O)(=O)c1cccc(C#N)c1C(F)(F)F

ion formed,atom,proton affinity (eV)
CS(=O)(=O)c1cccc(C#[NH+])c1C(F)(F)F,N,8.172
CS(=O)(=[OH+])c1cccc(C#N)c1C(F)(F)F,O,8.155